Electron affinities of radicals, calculated (isolated molecules, 298.15 K, machine-learned potential, ±3 kJ/mol)

radical	anion	electron affinity (kJ/mol)
CCC1CCC(OC)C(N([O])C(=O)O)(C(F)(F)F)C1	CCC1CCC(OC)C(N([O-])C(=O)O)(C(F)(F)F)C1	189